## Proton affinities, computed (gas phase, 298.15 K, ±0.5 kcal/mol)

### CC(=O)OC(N)C(=O)OCN

| ion formed | atom | proton affinity (kcal/mol) |
| --- | --- | --- |
| CC(=O)OC(N)C(=O)OC[NH3+] | N | 220.0 |
| CC(=O)OC([NH3+])C(=O)OCN | N | 217.2 |
| CC(=O)OC(N)C(=[OH+])OCN | O | 208.5 |

### CC(=O)OC(N)C(=O)OCN(C)C

| ion formed | atom | proton affinity (kcal/mol) |
| --- | --- | --- |
| CC(=O)OC(N)C(=O)OC[NH+](C)C | N | 231.8 |

### CC(=O)OC(N)C(=O)OCS

| ion formed | atom | proton affinity (kcal/mol) |
| --- | --- | --- |
| CC(=O)OC([NH3+])C(=O)OCS | N | 213.7 |
| CC(=O)OC(N)C(=[OH+])OCS | O | 206.1 |
| CC(=[OH+])OC(N)C(=O)OCS | O | 205.5 |
| CC(=O)OC(N)C(=O)OC[SH2+] | S | 195.2 |

### CC(=O)OC(N)C(=O)OCS(C)(=O)=O

| ion formed | atom | proton affinity (kcal/mol) |
| --- | --- | --- |
| CC(=O)OC([NH3+])C(=O)OCS(C)(=O)=O | N | 214.6 |
| CC(=[OH+])OC(N)C(=O)OCS(C)(=O)=O | O | 205.1 |
| CC(=O)OC(N)C(=O)OCS(C)(=O)=[OH+] | O | 199.8 |

### CC(=O)OC(N)C(=O)OCc1ccccc1

| ion formed | atom | proton affinity (kcal/mol) |
| --- | --- | --- |
| CC(=O)OC([NH3+])C(=O)OCc1ccccc1 | N | 218.6 |
| CC(=O)OC(N)C(=[OH+])OCc1ccccc1 | O | 211.9 |
| CC(=[OH+])OC(N)C(=O)OCc1ccccc1 | O | 210.8 |
| CC(=O)OC(N)C(=O)[OH+]Cc1ccccc1 | O | 192.2 |

### CC(=O)OCOC(=O)C(C)N

| ion formed | atom | proton affinity (kcal/mol) |
| --- | --- | --- |
| CC(=O)OCOC(=O)C(C)[NH3+] | N | 223.4 |
| CC(=O)OCOC(=[OH+])C(C)N | O | 208.0 |

### CC(=O)OCOC(=O)C(N)Br

| ion formed | atom | proton affinity (kcal/mol) |
| --- | --- | --- |
| CC(=O)OCOC(=O)C([NH3+])Br | N | 210.2 |
| CC(=[OH+])OCOC(=O)C(N)Br | O | 202.0 |
| CC(=O)OCOC(=[OH+])C(N)Br | O | 202.0 |

### CC(=O)OCOC(=O)C(N)C#N

| ion formed | atom | proton affinity (kcal/mol) |
| --- | --- | --- |
| CC(=O)OCOC(=O)C([NH3+])C#N | N | 209.1 |
| CC(=O)OCOC(=[OH+])C(N)C#N | O | 198.1 |
| CC(=[OH+])OCOC(=O)C(N)C#N | O | 196.3 |
| CC(=O)OCOC(=O)C(N)C#[NH+] | N | 190.7 |
| CC(=O)[OH+]COC(=O)C(N)C#N | O | 177.9 |